**Conformers, calculated (gas phase, atoms numbered as in the SMILES, hydrogens last, from a machine-learned potential, ±0.4 kJ/mol)**

C=C[C@]1([C@H](CO)B(O)O)OCO[C@@]1(CO)OC(F)(F)F:

conformer,shape,relative energy (kJ/mol)
1,C1-C2-C3-C4 112°; C2-C3-C4-C5 -44°; C3-C4-C5-O6 -66°; C4-C5-O6-H27 -178°; C3-C4-B7-O8 -143°; hydrogen bond O9-H···O10 2.03 Å,0.0
2,C1-C2-C3-C4 112°; C2-C3-C4-C5 -13°; C3-C4-C5-O6 75°; C4-C5-O6-H27 178°; C3-C4-B7-O8 -84°; hydrogen bond O8-H···O16 2.10 Å,31.5
3,C1-C2-C3-C4 121°; C2-C3-C4-C5 54°; C3-C4-C5-O6 -71°; C4-C5-O6-H27 -43°; C3-C4-B7-O8 83°; hydrogen bond O6-H···O8 2.02 Å,33.1
4,C1-C2-C3-C4 -58°; C2-C3-C4-C5 -23°; C3-C4-C5-O6 -56°; C4-C5-O6-H27 -179°; C3-C4-B7-O8 -102°; hydrogen bond O9-H···O6 1.97 Å,42.9

C=C[C@H](S)[S@@](C)=O:

conformer,shape,relative energy (kJ/mol)
1,C1-C2-C3-S4 -139°; C2-C3-S4-H12 -159°; C2-C3-S5-C6 55°,0.0
2,C1-C2-C3-S4 6°; C2-C3-S4-H12 -164°; C2-C3-S5-C6 62°,2.1
3,C1-C2-C3-S4 -119°; C2-C3-S4-H12 -72°; C2-C3-S5-C6 -54°,6.6
4,C1-C2-C3-S4 -5°; C2-C3-S4-H12 -57°; C2-C3-S5-C6 -162°,6.9
5,C1-C2-C3-S4 -127°; C2-C3-S4-H12 -54°; C2-C3-S5-C6 -167°,10.9

15
C=C[C@H](S)[S@@](C)=O conformer 1, 0.0 kJ/mol
C -1.54 1.52 1.23
C -1.14 0.68 0.28
C 0.17 0.80 -0.42
S 0.01 0.48 -2.19
S 1.44 -0.31 0.33
C 0.55 -1.86 0.20
O 2.55 -0.38 -0.65
H -2.48 1.38 1.74
H -0.93 2.37 1.53
H -1.76 -0.16 -0.01
H 0.60 1.79 -0.26
H 1.33 0.20 -2.33
H 1.28 -2.63 0.47
H 0.21 -2.00 -0.83
H -0.28 -1.87 0.90

15
C=C[C@H](S)[S@@](C)=O conformer 2, 2.1 kJ/mol
C -1.24 -0.46 1.81
C -1.29 0.28 0.70
C -0.83 -0.14 -0.65
S -0.30 -1.86 -0.77
S 0.49 1.00 -1.26
C 1.72 0.70 0.01
O 1.01 0.38 -2.51
H -1.61 -0.06 2.75
H -0.85 -1.46 1.81
H -1.71 1.28 0.74
H -1.62 0.03 -1.39
H 0.33 -1.65 -1.94
H 1.36 1.08 0.96
H 1.92 -0.37 0.06
H 2.60 1.25 -0.31

15
C=C[C@H](S)[S@@](C)=O conformer 3, 6.6 kJ/mol
C 1.58 0.65 1.28
C 1.08 0.45 0.06
C 0.47 -0.83 -0.37
S 1.34 -1.58 -1.78
S -1.27 -0.64 -0.92
C -1.90 0.17 0.56
O -1.25 0.39 -1.99
H 2.03 1.60 1.55
H 1.58 -0.13 2.03
H 1.09 1.24 -0.69
H 0.47 -1.58 0.43
H 0.89 -0.68 -2.66
H -1.78 -0.50 1.41
H -2.96 0.35 0.38
H -1.37 1.10 0.71

15
C=C[C@H](S)[S@@](C)=O conformer 4, 6.9 kJ/mol
C -1.56 0.46 -2.13
C -1.27 0.53 -0.84
C 0.09 0.36 -0.23
S 1.43 -0.09 -1.34
S -0.06 -0.89 1.12
C 1.47 -0.46 1.97
O -1.16 -0.42 2.00
H -2.57 0.59 -2.47
H -0.79 0.29 -2.88
H -2.05 0.71 -0.11
H 0.40 1.29 0.26
H 0.85 -1.20 -1.81
H 1.40 0.58 2.29
H 2.32 -0.64 1.32
H 1.51 -1.11 2.84

C#CC[C@](O)(C#N)CN:

conformer,shape,relative energy (kJ/mol)
1,C2-C3-C4-O5 -180°; C3-C4-O5-H13 159°; C3-C4-C8-N9 -170°; C4-C8-N9-H16 -81°; hydrogen bond O5-H···N9 2.11 Å,0.0
2,C2-C3-C4-O5 -65°; C3-C4-O5-H13 160°; C3-C4-C8-N9 -173°; C4-C8-N9-H16 158°; hydrogen bond O5-H···N9 2.13 Å,1.9
3,C2-C3-C4-O5 64°; C3-C4-O5-H13 159°; C3-C4-C8-N9 -172°; C4-C8-N9-H16 159°; hydrogen bond O5-H···N9 2.13 Å,6.9
4,C2-C3-C4-O5 56°; C3-C4-O5-H13 -50°; C3-C4-C8-N9 61°; C4-C8-N9-H16 75°,7.7
5,C2-C3-C4-O5 -68°; C3-C4-O5-H13 101°; C3-C4-C8-N9 -88°; C4-C8-N9-H16 85°; hydrogen bond O5-H···N9 1.96 Å,8.7

17
C#CC[C@](O)(C#N)CN conformer 1, 0.0 kJ/mol
C -2.07 -0.93 -2.11
C -1.15 -1.20 -1.38
C -0.04 -1.51 -0.48
C 0.26 -0.39 0.51
O 1.34 -0.82 1.30
C -0.93 -0.13 1.37
N -1.83 0.12 2.05
C 0.63 0.93 -0.18
N 1.12 1.85 0.84
H -2.89 -0.70 -2.75
H -0.25 -2.42 0.08
H 0.87 -1.68 -1.05
H 1.71 -0.00 1.67
H -0.23 1.30 -0.75
H 1.44 0.70 -0.87
H 0.35 2.29 1.32
H 1.68 2.58 0.43

17
C#CC[C@](O)(C#N)CN conformer 2, 1.9 kJ/mol
C -0.97 -2.97 0.30
C -0.68 -2.03 -0.40
C -0.31 -0.90 -1.24
C -0.22 0.41 -0.46
O -1.50 0.73 0.01
C 0.26 1.47 -1.39
N 0.67 2.31 -2.08
C 0.76 0.34 0.71
N 0.63 1.57 1.48
H -1.24 -3.80 0.91
H 0.65 -1.09 -1.72
H -1.05 -0.77 -2.03
H -1.35 1.35 0.75
H 0.45 -0.50 1.33
H 1.77 0.14 0.33
H 0.97 1.44 2.43
H 1.16 2.32 1.06

17
C#CC[C@](O)(C#N)CN conformer 3, 6.9 kJ/mol
C -1.98 0.64 -2.82
C -1.58 0.06 -1.85
C -1.07 -0.64 -0.68
C 0.01 0.14 0.06
O -0.56 1.32 0.56
C 1.14 0.46 -0.85
N 2.08 0.67 -1.50
C 0.58 -0.68 1.22
N 1.45 0.18 2.01
H -2.34 1.15 -3.68
H -1.87 -0.82 0.03
H -0.66 -1.61 -0.98
H 0.04 1.60 1.27
H -0.26 -0.98 1.85
H 1.07 -1.58 0.83
H 1.58 -0.17 2.94
H 2.36 0.26 1.58

17
C#CC[C@](O)(C#N)CN conformer 4, 7.7 kJ/mol
C -0.41 -1.25 3.02
C 0.14 -0.74 2.08
C 0.70 -0.09 0.90
C -0.40 0.22 -0.13
O -1.43 0.99 0.44
C -0.95 -1.06 -0.65
N -1.36 -2.04 -1.11
C 0.14 1.03 -1.30
N 1.18 0.28 -1.99
H -0.86 -1.73 3.86
H 1.16 0.86 1.18
H 1.46 -0.71 0.43
H -1.70 0.57 1.26
H -0.71 1.31 -1.92
H 0.57 1.93 -0.88
H 0.77 -0.45 -2.56
H 1.69 0.89 -2.62